Calculated reaction thermochemistry (isolated molecules, 298.15 K, ±0.03 eV)

| reaction | type | ΔH (eV) | Gibbs energy of reaction (eV) |
| --- | --- | --- | --- |
| CC=CC=C=O + C (methane) → C=CC=C=O + CC (ethane) | exchange of groups with methane | 0.209 | 0.186 |
| CN(C)C=CC=C=O + BrBr (bromine) → CN(C)C(Br)C(Br)C=C=O | addition of bromine to the C=C bond | -1.158 | -0.655 |
| COC=CC=C=O + C (methane) → C=COC (methyl vinyl ether) + CC=C=O | exchange of groups with methane | 0.281 | 0.225 |
| COc1ccc(C=CC=C=O)cc1 + C (methane) → C=Cc1ccc(OC)cc1 + CC=C=O | exchange of groups with methane | 0.388 | 0.284 |
| CP(C)C=CC=C=O + C=C (ethylene) → CP(C)C1C=CC(=O)CC1 | Diels-Alder reaction with ethylene | -1.988 | -1.362 |
| CS(=O)(=O)C=CC=C=O + Br (hydrogen bromide) → CS(=O)(=O)C(Br)CC=C=O | addition of hydrogen bromide to the C=C bond | -0.428 | 0.039 |